Bond dissociation enthalpies, computed (isolated molecules, 298.15 K, from a machine-learned potential, ±2 kJ/mol):

NCS(=O)(=O)NCC(F)(F)F

bond	radicals formed	bond dissociation enthalpy (kJ/mol)
C-S	[CH2]N + O=[S](=O)NCC(F)(F)F	294.0
N-S	NC[S](=O)=O + [NH]CC(F)(F)F	306.0
C-N	[NH]S(=O)(=O)CN + [CH2]C(F)(F)F	374.3
C-N	[NH2] + [CH2]S(=O)(=O)NCC(F)(F)F	377.7
C-H	N[CH]S(=O)(=O)NCC(F)(F)F + [H]	382.8
C-C	[CH2]NS(=O)(=O)CN + F[C](F)F	396.1
C-H	NCS(=O)(=O)N[CH]C(F)(F)F + [H]	405.0
N-H	NCS(=O)(=O)[N]CC(F)(F)F + [H]	430.6
N-H	[NH]CS(=O)(=O)NCC(F)(F)F + [H]	436.5
C-F	NCS(=O)(=O)NC[C](F)F + [F]	534.6

C#CCC(N)CS(C)(=O)=O

bond	radicals formed	bond dissociation enthalpy (kJ/mol)
C-C	C#C[CH2] + CS(=O)(=O)C[CH]N	289.0
C-S	C#CCC(N)C[S](=O)=O + [CH3]	303.0
C-S	C#CCC([CH2])N + C[S](=O)=O	306.0
C-N	C#CC[CH]CS(C)(=O)=O + [NH2]	362.6
C-C	C#CC[CH]N + [CH2]S(C)(=O)=O	365.0
C-H	C#C[CH]C(N)CS(C)(=O)=O + [H]	377.9
C-H	C#CC[C](N)CS(C)(=O)=O + [H]	383.1
N-H	C#CCC([NH])CS(C)(=O)=O + [H]	425.3
C-H	C#CCC(N)[CH]S(C)(=O)=O + [H]	427.9
C-H	C#CCC(N)CS([CH2])(=O)=O + [H]	436.5
C-C	[C]#C + [CH2]C(N)CS(C)(=O)=O	531.8
C-H	[C]#CCC(N)CS(C)(=O)=O + [H]	557.9

CCC1CCC(=O)N1

bond	radicals formed	bond dissociation enthalpy (kJ/mol)
C-C	[CH2]C + O=C1CC[CH]N1	350.3
C-C	[CH3] + [CH2]C1CCC(=O)N1	376.8
C-H	CC[C]1CCC(=O)N1 + [H]	386.0
C-H	CCC1C[CH]C(=O)N1 + [H]	399.3
C-H	CCC1[CH]CC(=O)N1 + [H]	411.8
C-H	C[CH]C1CCC(=O)N1 + [H]	414.8
C-H	[CH2]CC1CCC(=O)N1 + [H]	424.9
N-H	CCC1CCC(=O)[N]1 + [H]	452.3

CC(=O)OCNS(=O)(=O)C[N+](=O)[O-]

bond	radicals formed	bond dissociation enthalpy (kJ/mol)
C-N	[CH2]S(=O)(=O)NCOC(C)=O + O=[N+][O-]	226.7
C-S	CC(=O)OCN[S](=O)=O + [CH2][N+](=O)[O-]	276.8
N-S	CC(=O)OC[NH] + O=[N+]([O-])C[S](=O)=O	331.9
C-O	CC([O])=O + [CH2]NS(=O)(=O)C[N+](=O)[O-]	363.7
C-N	[CH2]OC(C)=O + [NH]S(=O)(=O)C[N+](=O)[O-]	399.5
C-C	[CH3] + O=[C]OCNS(=O)(=O)C[N+](=O)[O-]	400.1
C-H	[CH2]C(=O)OCNS(=O)(=O)C[N+](=O)[O-] + [H]	412.7
C-O	C[C]=O + [O]CNS(=O)(=O)C[N+](=O)[O-]	414.2
C-H	CC(=O)O[CH]NS(=O)(=O)C[N+](=O)[O-] + [H]	417.0
C-H	CC(=O)OCNS(=O)(=O)[CH][N+](=O)[O-] + [H]	422.1
N-H	CC(=O)OC[N]S(=O)(=O)C[N+](=O)[O-] + [H]	452.5

CS(=O)(=O)COCOCC(F)F

bond	radicals formed	bond dissociation enthalpy (kJ/mol)
C-S	C[S](=O)=O + [CH2]OCOCC(F)F	277.0
C-S	[CH3] + O=[S](=O)COCOCC(F)F	295.4
C-O	CS(=O)(=O)COC[O] + [CH2]C(F)F	346.8
C-O	[CH2]S(C)(=O)=O + [O]COCC(F)F	353.5
C-O	[CH2]OCS(C)(=O)=O + [O]CC(F)F	374.7
C-C	[CH2]OCOCS(C)(=O)=O + F[CH]F	376.2
C-O	CS(=O)(=O)C[O] + [CH2]OCC(F)F	378.3
C-H	CS(=O)(=O)[CH]OCOCC(F)F + [H]	402.7
C-H	CS(=O)(=O)CO[CH]OCC(F)F + [H]	410.8
C-H	CS(=O)(=O)COCO[CH]C(F)F + [H]	410.9
C-H	CS(=O)(=O)COCOC[C](F)F + [H]	421.4
C-H	[CH2]S(=O)(=O)COCOCC(F)F + [H]	438.1
C-F	CS(=O)(=O)COCOC[CH]F + [F]	497.0

COCc1cncs1

bond	radicals formed	bond dissociation enthalpy (kJ/mol)
C-O	C[O] + [CH2]c1cncs1	298.0
C-H	CO[CH]c1cncs1 + [H]	350.8
C-O	[CH3] + [O]Cc1cncs1	356.5
C-H	[CH2]OCc1cncs1 + [H]	405.4
C-C	[CH2]OC + [c]1cncs1	439.5
C-H	COCc1cn[c]s1 + [H]	465.2
C-H	COCc1[c]ncs1 + [H]	478.8